# Bond dissociation enthalpy by substituent, calculated (isolated molecules, 298.15 K, ±2 kJ/mol)

{"substituent": "methyl", "molecule": "CC1CCN(S)CC1", "product": "CC1[CH]CN(S)CC1 + [H]", "bond_dissociation_enthalpy_kj_per_mol": 401}
{"substituent": "bromo", "molecule": "SN1CCC(Br)CC1", "product": "SN1C[CH]C(Br)CC1 + [H]", "bond_dissociation_enthalpy_kj_per_mol": 413}
{"substituent": "chloro", "molecule": "SN1CCC(Cl)CC1", "product": "SN1C[CH]C(Cl)CC1 + [H]", "bond_dissociation_enthalpy_kj_per_mol": 416}
{"substituent": "trifluoromethyl", "molecule": "FC(F)(F)C1CCN(S)CC1", "product": "FC(F)(F)C1[CH]CN(S)CC1 + [H]", "bond_dissociation_enthalpy_kj_per_mol": 417}
{"substituent": "tert-butyl", "molecule": "CC(C)(C)C1CCN(S)CC1", "product": "CC(C)(C)C1[CH]CN(S)CC1 + [H]", "bond_dissociation_enthalpy_kj_per_mol": 418}
{"substituent": "cyclopropyl", "molecule": "SN1CCC(C2CC2)CC1", "product": "SN1C[CH]C(C2CC2)CC1 + [H]", "bond_dissociation_enthalpy_kj_per_mol": 418}
{"substituent": "dimethylamino", "molecule": "CN(C)C1CCN(S)CC1", "product": "CN(C)C1[CH]CN(S)CC1 + [H]", "bond_dissociation_enthalpy_kj_per_mol": 419}
{"substituent": "carbamoyl", "molecule": "NC(=O)C1CCN(S)CC1", "product": "NC(=O)C1[CH]CN(S)CC1 + [H]", "bond_dissociation_enthalpy_kj_per_mol": 419}
{"substituent": "isopropyl", "molecule": "CC(C)C1CCN(S)CC1", "product": "CC(C)C1[CH]CN(S)CC1 + [H]", "bond_dissociation_enthalpy_kj_per_mol": 419}
{"substituent": "phenyl", "molecule": "SN1CCC(c2ccccc2)CC1", "product": "SN1C[CH]C(c2ccccc2)CC1 + [H]", "bond_dissociation_enthalpy_kj_per_mol": 419}
{"substituent": "H", "molecule": "SN1CCCCC1", "product": "SN1C[CH]CCC1 + [H]", "bond_dissociation_enthalpy_kj_per_mol": 420}
{"substituent": "ethyl", "molecule": "CCC1CCN(S)CC1", "product": "CCC1[CH]CN(S)CC1 + [H]", "bond_dissociation_enthalpy_kj_per_mol": 420}
{"substituent": "methylsulfonyl", "molecule": "CS(=O)(=O)C1CCN(S)CC1", "product": "CS(=O)(=O)C1[CH]CN(S)CC1 + [H]", "bond_dissociation_enthalpy_kj_per_mol": 420}
{"substituent": "aminomethyl", "molecule": "NCC1CCN(S)CC1", "product": "NCC1[CH]CN(S)CC1 + [H]", "bond_dissociation_enthalpy_kj_per_mol": 420}
{"substituent": "nitro", "molecule": "O=[N+]([O-])C1CCN(S)CC1", "product": "O=[N+]([O-])C1[CH]CN(S)CC1 + [H]", "bond_dissociation_enthalpy_kj_per_mol": 421}
{"substituent": "hydroxymethyl", "molecule": "OCC1CCN(S)CC1", "product": "OCC1[CH]CN(S)CC1 + [H]", "bond_dissociation_enthalpy_kj_per_mol": 421}
{"substituent": "benzyl", "molecule": "SN1CCC(Cc2ccccc2)CC1", "product": "SN1C[CH]C(Cc2ccccc2)CC1 + [H]", "bond_dissociation_enthalpy_kj_per_mol": 421}
{"substituent": "acetyl", "molecule": "CC(=O)C1CCN(S)CC1", "product": "CC(=O)C1[CH]CN(S)CC1 + [H]", "bond_dissociation_enthalpy_kj_per_mol": 421}
{"substituent": "methylthio", "molecule": "CSC1CCN(S)CC1", "product": "CSC1[CH]CN(S)CC1 + [H]", "bond_dissociation_enthalpy_kj_per_mol": 421}
{"substituent": "vinyl", "molecule": "C=CC1CCN(S)CC1", "product": "C=CC1[CH]CN(S)CC1 + [H]", "bond_dissociation_enthalpy_kj_per_mol": 421}
{"substituent": "formyl", "molecule": "O=CC1CCN(S)CC1", "product": "O=CC1[CH]CN(S)CC1 + [H]", "bond_dissociation_enthalpy_kj_per_mol": 422}
{"substituent": "acetamido", "molecule": "CC(=O)NC1CCN(S)CC1", "product": "CC(=O)NC1[CH]CN(S)CC1 + [H]", "bond_dissociation_enthalpy_kj_per_mol": 422}
{"substituent": "methoxy", "molecule": "COC1CCN(S)CC1", "product": "COC1[CH]CN(S)CC1 + [H]", "bond_dissociation_enthalpy_kj_per_mol": 422}
{"substituent": "mercapto", "molecule": "SC1CCN(S)CC1", "product": "SC1[CH]CN(S)CC1 + [H]", "bond_dissociation_enthalpy_kj_per_mol": 422}
{"substituent": "amino", "molecule": "NC1CCN(S)CC1", "product": "NC1[CH]CN(S)CC1 + [H]", "bond_dissociation_enthalpy_kj_per_mol": 422}
{"substituent": "methoxycarbonyl", "molecule": "COC(=O)C1CCN(S)CC1", "product": "COC(=O)C1[CH]CN(S)CC1 + [H]", "bond_dissociation_enthalpy_kj_per_mol": 423}
{"substituent": "carboxy", "molecule": "O=C(O)C1CCN(S)CC1", "product": "O=C(O)C1[CH]CN(S)CC1 + [H]", "bond_dissociation_enthalpy_kj_per_mol": 423}
{"substituent": "hydroxy", "molecule": "OC1CCN(S)CC1", "product": "OC1[CH]CN(S)CC1 + [H]", "bond_dissociation_enthalpy_kj_per_mol": 424}
{"substituent": "fluoro", "molecule": "FC1CCN(S)CC1", "product": "FC1[CH]CN(S)CC1 + [H]", "bond_dissociation_enthalpy_kj_per_mol": 425}
{"substituent": "ethynyl", "molecule": "C#CC1CCN(S)CC1", "product": "C#CC1[CH]CN(S)CC1 + [H]", "bond_dissociation_enthalpy_kj_per_mol": 425}
{"substituent": "acetoxy", "molecule": "CC(=O)OC1CCN(S)CC1", "product": "CC(=O)OC1[CH]CN(S)CC1 + [H]", "bond_dissociation_enthalpy_kj_per_mol": 426}
{"substituent": "cyano", "molecule": "N#CC1CCN(S)CC1", "product": "N#CC1[CH]CN(S)CC1 + [H]", "bond_dissociation_enthalpy_kj_per_mol": 426}